## Reaction thermochemistry (calculated, gas phase, 298.15 K, machine-learned potential, ±0.03 eV)

reaction                                                                                 type                                                heat of reaction (eV)  Gibbs energy of reaction (eV)
Nc1ccc(-c2cccc(CCl)c2)cc1 + ClCl → Nc1ccc(-c2cccc(CCl)c2)cc1Cl + Cl                      chlorination of the aromatic ring                   -1.321                 -1.284
Nc1ccc(-c2cccc(CCl)c2)cc1 + O[N+](=O)[O-] → Nc1ccc(-c2cccc(CCl)c2)c([N+](=O)[O-])c1 + O  nitration of the aromatic ring with nitric acid     -1.150                 -1.081
Nc1ccc(-c2cccc(CCl)c2)cc1 + O → Nc1ccc(-c2cccc(CO)c2)cc1 + Cl                            exchange of chlorine for hydroxyl                   0.263                  0.275
Nc1ccc(-c2cccc(CCl)c2)cc1 + C → CCl + Cc1cccc(-c2ccc(N)cc2)c1                            exchange of groups with methane                     0.147                  0.059
Nc1ccc(-c2cccc(CCl)c2)cc1 + ClCl → Nc1ccc(-c2cc(Cl)cc(CCl)c2)cc1 + Cl                    chlorination of the aromatic ring                   -1.275                 -1.252
Nc1ccc(-c2cccc(CCl)c2)cc1 + O[N+](=O)[O-] → Nc1ccc(-c2cccc(CCl)c2)cc1[N+](=O)[O-] + O    nitration of the aromatic ring with nitric acid     -1.389                 -1.305
Nc1ccc(-c2cccc(CCl)c2)cc1 + ClCl → Nc1ccc(-c2cccc(C(Cl)Cl)c2)cc1 + Cl                    chlorination of a saturated carbon                  -1.136                 -1.100
C#CC1C(=O)NC1[N+](=O)[O-] + 3 [H][H] → C#CC1C(=O)NC1N + 2 O                              reduction of the nitro group with hydrogen          -4.830                 -4.676
C#CC1C(=O)NC1[N+](=O)[O-] + C → C#C + CC1C(=O)NC1[N+](=O)[O-]                            exchange of groups with methane                     0.088                  0.097
C#CC1C(=O)NC1[N+](=O)[O-] + ClCl → C#CC1(Cl)C(=O)NC1[N+](=O)[O-] + Cl                    chlorination of a saturated carbon                  -1.010                 -0.982
C#CC1C(=O)NC1[N+](=O)[O-] + ClCl → C#CC1C(=O)NC1(Cl)[N+](=O)[O-] + Cl                    chlorination of a saturated carbon                  -1.085                 -1.048
C#CC1C(=O)NC1[N+](=O)[O-] + [H][H] → C=CC1C(=O)NC1[N+](=O)[O-]                           hydrogenation of the C#C bond to C=C                -1.879                 -1.495
NCN1CCC(F)CC1 + ClCl → NCN1CCC(F)CC1Cl + Cl                                              chlorination of a saturated carbon                  -1.545                 -1.524
NCN1CCC(F)CC1 + ClCl → NC(Cl)N1CCC(F)CC1 + Cl                                            chlorination of a saturated carbon                  -1.601                 -1.585
CC(=O)CC(C)(C)c1ccccc1 + O → CC(O)(O)CC(C)(C)c1ccccc1                                    hydration of the carbonyl group                     -0.171                 0.362
CC(=O)CC(C)(C)c1ccccc1 + ClCl → CC(=O)CC(C)(C)c1ccc(Cl)cc1 + Cl                          chlorination of the aromatic ring                   -1.275                 -1.252
CC(=O)CC(C)(C)c1ccccc1 + C → CC + CC(C)(CC=O)c1ccccc1                                    exchange of groups with methane                     0.439                  0.383
CC(=O)CC(C)(C)c1ccccc1 + O[N+](=O)[O-] → CC(=O)CC(C)(C)c1cccc([N+](=O)[O-])c1 + O        nitration of the aromatic ring with nitric acid     -1.353                 -1.290
CC(=O)CC(C)(C)c1ccccc1 + NO → CC(CC(C)(C)c1ccccc1)=NO + O                                oxime formation                                     -0.485                 -0.415
CC(=O)CC(C)(C)c1ccccc1 + ClCl → CC(=O)C(Cl)C(C)(C)c1ccccc1 + Cl                          chlorination of a saturated carbon                  -1.210                 -1.161
CC(=O)CC(C)(C)c1ccccc1 + ClCl → CC(C)(CC(=O)CCl)c1ccccc1 + Cl                            chlorination of a saturated carbon                  -1.122                 -1.075
CC(=O)CC(C)(C)c1ccccc1 + O[N+](=O)[O-] → CC(=O)CC(C)(C)c1ccccc1[N+](=O)[O-] + O          nitration of the aromatic ring with nitric acid     -1.097                 -1.022
CC(=O)ON=CC(C)C + ClCl → CC(=O)ON=CC(C)CCl + Cl                                          chlorination of a saturated carbon                  -1.209                 -1.213
CC(=O)ON=CC(C)C + C → CC=NOC(C)=O + CCC                                                  exchange of groups with methane                     0.167                  0.089
CC(=O)ON=CC(C)C + ClCl → CC(=O)ON=CC(C)(C)Cl + Cl                                        chlorination of a saturated carbon                  -1.342                 -1.327
CC(=O)ON=CC(C)C + C → C=NOC(C)=O + CC(C)C                                                exchange of groups with methane                     0.325                  0.278
CC(=O)ON=CC(C)C + [H][H] → CC(=O)ONCC(C)C                                                hydrogenation of the C=N bond                       -0.818                 -0.452
COC1CCCC(C)C1 + ClCl → COC1CCC(Cl)C(C)C1 + Cl                                            chlorination of a saturated carbon                  -1.389                 -1.357
COC1CCCC(C)C1 + ClCl → CC1CCCC(OCCl)C1 + Cl                                              chlorination of a saturated carbon                  -1.432                 -1.395
CC(=O)NC1C=CCOO1 + C → CC + O=CNC1C=CCOO1                                                exchange of groups with methane                     0.400                  0.393
CC(=O)NC1C=CCOO1 + [H][H] → CC(=O)NC1CCCOO1                                              hydrogenation of the C=C bond                       -1.260                 -0.841
CC(=O)NC1C=CCOO1 + Cl → CC(=O)NC1OOCCC1Cl                                                addition of hydrogen chloride to the C=C bond       -0.662                 -0.178
CC(=O)NC1C=CCOO1 + ClCl → CC(=O)NC1(Cl)C=CCOO1 + Cl                                      chlorination of a saturated carbon                  -1.162                 -1.130
CC(=O)NC1C=CCOO1 + Br → CC(=O)NC1OOCCC1Br                                                addition of hydrogen bromide to the C=C bond        -0.743                 -0.258
CC(=O)NC1C=CCOO1 + Br → CC(=O)NC1CC(Br)COO1                                              addition of hydrogen bromide to the C=C bond        -0.740                 -0.260
CC(=O)NC1C=CCOO1 + BrBr → CC(=O)NC1OOCC(Br)C1Br                                          addition of bromine to the C=C bond                 -1.187                 -0.672
C=CC(O)C=CC(C)=O + C#N → C=CC(O)C=CC(C)(O)C#N                                            addition of hydrogen cyanide to the carbonyl group  -0.349                 0.159
C=CC(O)C=CC(C)=O + O → C=CC(O)C(O)CC(C)=O                                                addition of water to the C=C bond                   -0.576                 -0.064
C=CC(O)C=CC(C)=O + Br → C=CC(O)C(Br)CC(C)=O                                              addition of hydrogen bromide to the C=C bond        -0.757                 -0.285
C=CC(O)C=CC(C)=O + Cl → C=CC(O)C(Cl)CC(C)=O                                              addition of hydrogen chloride to the C=C bond       -0.688                 -0.201
C=CC(O)C=CC(C)=O + [H][H] → CCC(O)C=CC(C)=O                                              hydrogenation of the C=C bond                       -1.364                 -0.987
C=CC(O)C=CC(C)=O + C=CC=C → CC(=O)C=CC(O)C1CC=CCC1                                       Diels-Alder reaction with 1,3-butadiene             -1.767                 -1.111
C=CC(O)C=CC(C)=O + NO → C=CC(O)C=CC(C)=NO + O                                            oxime formation                                     -0.515                 -0.446
C=CC(O)C=CC(C)=O + O → C=CC(O)CC(O)C(C)=O                                                addition of water to the C=C bond                   -0.536                 -0.010
CC(=O)C=C(O)c1ccc(Cl)cc1 + BrBr → CC(=O)C(Br)C(O)(Br)c1ccc(Cl)cc1                        addition of bromine to the C=C bond                 -0.550                 -0.030
CC(=O)C=C(O)c1ccc(Cl)cc1 + C → CC=C(O)c1ccc(Cl)cc1 + CC=O                                exchange of groups with methane                     0.971                  0.830
CC(=O)C=C(O)c1ccc(Cl)cc1 + ClCl → CC(=O)C=C(O)c1ccc(Cl)cc1Cl + Cl                        chlorination of the aromatic ring                   -1.090                 -1.056
CC(=O)C=C(O)c1ccc(Cl)cc1 + Cl → CC(=O)C(Cl)C(O)c1ccc(Cl)cc1                              addition of hydrogen chloride to the C=C bond       0.246                  0.738
CC(=O)C=C(O)c1ccc(Cl)cc1 + Br → CC(=O)C(Br)C(O)c1ccc(Cl)cc1                              addition of hydrogen bromide to the C=C bond        0.129                  0.597
CC(=O)C=C(O)c1ccc(Cl)cc1 + O[N+](=O)[O-] → CC(=O)C=C(O)c1ccc(Cl)c([N+](=O)[O-])c1 + O    nitration of the aromatic ring with nitric acid     -0.985                 -0.918
CC(=O)C=C(O)c1ccc(Cl)cc1 + O → CC(=O)C(O)C(O)c1ccc(Cl)cc1                                addition of water to the C=C bond                   0.257                  0.765
CC(=O)C=C(O)c1ccc(Cl)cc1 + C=CC=C → CC(=O)C1CC=CCC1(O)c1ccc(Cl)cc1                       Diels-Alder reaction with 1,3-butadiene             -1.083                 -0.412
NCc1cc(C=O)ccc1S + NO → NCc1cc(C=NO)ccc1S + O                                            oxime formation                                     -0.525                 -0.472
NCc1cc(C=O)ccc1S + O[N+](=O)[O-] → NCc1cc(C=O)cc([N+](=O)[O-])c1S + O                    nitration of the aromatic ring with nitric acid     -1.117                 -1.043
NCc1cc(C=O)ccc1S + ClCl → NCc1cc(C=O)cc(Cl)c1S + Cl                                      chlorination of the aromatic ring                   -1.214                 -1.187
NCc1cc(C=O)ccc1S + C → CN + Cc1cc(C=O)ccc1S                                              exchange of groups with methane                     0.265                  0.136
NCc1cc(C=O)ccc1S + C#N → N#CC(O)c1ccc(S)c(CN)c1                                          addition of hydrogen cyanide to the carbonyl group  -0.330                 0.137
NCc1cc(C=O)ccc1S + CN → CN=Cc1ccc(S)c(CN)c1 + O                                          imine formation with methylamine                    -0.216                 -0.164
NCc1cc(C=O)ccc1S + ClCl → NC(Cl)c1cc(C=O)ccc1S + Cl                                      chlorination of a saturated carbon                  -1.367                 -1.348
NCc1cc(C=O)ccc1S + [H][H] → NCc1cc(CO)ccc1S                                              hydrogenation of the C=O bond                       -0.566                 -0.212
CC(O)=CC(=O)O + C → C=C(C)O + CC(=O)O                                                    exchange of groups with methane                     0.627                  0.487
CC(O)=CC(=O)O + Cl → CC(O)C(Cl)C(=O)O                                                    addition of hydrogen chloride to the C=C bond       0.239                  0.689
CC(O)=CC(=O)O + BrBr → CC(O)(Br)C(Br)C(=O)O                                              addition of bromine to the C=C bond                 -0.492                 0.002
CC(O)=CC(=O)O + O → CC(O)C(O)C(=O)O                                                      addition of water to the C=C bond                   0.217                  0.691
CC(O)=CC(=O)O → C=C(C)O + O=C=O                                                          loss of carbon dioxide                              0.232                  -0.254
CC(O)=CC(=O)O + [H][H] → CC(O)CC(=O)O                                                    hydrogenation of the C=C bond                       -0.642                 -0.288
CC(O)=CC(=O)O + CO → COC(=O)C=C(C)O + O                                                  esterification with methanol                        -0.204                 -0.154
CC(O)=CC(=O)O + Br → CC(O)C(Br)C(=O)O                                                    addition of hydrogen bromide to the C=C bond        0.084                  0.531
CC(=O)OC(C)OC(C)=O + ClCl → CC(=O)OC(CCl)OC(C)=O + Cl                                    chlorination of a saturated carbon                  -1.108                 -1.089
CC(=O)OC(C)OC(C)=O + O → CC(=O)O + CC(=O)OC(C)O                                          hydrolysis of the C(=O)-O bond                      -0.094                 -0.141
CC(=O)OC(C)OC(C)=O + C → CC + CC(=O)OCOC(C)=O                                            exchange of groups with methane                     0.365                  0.331
CC(=O)OC(C)OC(C)=O + ClCl → CC(=O)OC(C)OC(=O)CCl + Cl                                    chlorination of a saturated carbon                  -0.980                 -0.938